## Electron affinities of radicals, calculated (isolated molecules, 298.15 K, from a machine-learned potential, ±0.02 eV)

radical,anion,electron affinity (eV)
COCC([O])CC=O,COCC([O-])CC=O,2.499
COCC(O)[CH]C=O,COCC(O)[CH-]C=O,2.265